# Calculated bonds broken and formed (gas phase, 298.15 K, bond dissociation enthalpies in kJ/mol, ±2 kJ/mol)

C=CCC(=O)N(C)CC#N + N -> C=CCC(=O)N(C)CN + C#N
Broken: C-C in C=CCC(=O)N(C)CC#N 458.8, N-H in N 448.6
Formed: C-N in C=CCC(=O)N(C)CN 338.1, C-H in C#N 528.3
ΔH = 907.4 - 866.4 = 41.0 kJ/mol

COC(=O)c1ccnc(NC(C)=O)n1 + OO -> CC(=O)Nc1nccc(O)n1 + COC(=O)O
Broken: C-C in COC(=O)c1ccnc(NC(C)=O)n1 415.0, O-O in OO 209.5
Formed: C-O in CC(=O)Nc1nccc(O)n1 487.6, C-O in COC(=O)O 468.3
ΔH = 624.5 - 955.9 = -331.4 kJ/mol